# Bond strengths (calculated, gas phase, 298.15 K, machine-learned potential, ±2 kJ/mol)

## O=C(NC(F)C(=O)O)c1ccccc1

bond: radicals formed, bond dissociation enthalpy (kJ/mol)
C-H: O=C(NC(F)C(=O)O)c1c[c]ccc1 + hydrogen atom ([H]), 473.0
C-H: O=C(NC(F)C(=O)O)c1cc[c]cc1 + hydrogen atom ([H]), 472.8
O-H: [O]C(=O)C(F)NC(=O)c1ccccc1 + hydrogen atom ([H]), 468.3
C-H: O=C(NC(F)C(=O)O)c1[c]cccc1 + hydrogen atom ([H]), 464.9
C-O: O=[C]C(F)NC(=O)c1ccccc1 + hydroxyl radical ([OH]), 464.2
N-H: O=C([N]C(F)C(=O)O)c1ccccc1 + hydrogen atom ([H]), 452.9
C-C: O=[C]NC(F)C(=O)O + phenyl radical ([c]1ccccc1), 430.9
C-N: O=[C]c1ccccc1 + [NH]C(F)C(=O)O, 407.7
C-F: O=C(O)[CH]NC(=O)c1ccccc1 + fluorine atom ([F]), 398.8
C-H: O=C(O)[C](F)NC(=O)c1ccccc1 + hydrogen atom ([H]), 384.5
C-N: [NH]C(=O)c1ccccc1 + O=C(O)[CH]F, 384.2
C-C: O=C(N[CH]F)c1ccccc1 + O=[C]O, 367.3

## O=C(NC(F)CO)c1ccccc1

C-H: O=C(NC(F)CO)c1cc[c]cc1 + hydrogen atom ([H]), 472.9
C-H: O=C(NC(F)CO)c1c[c]ccc1 + hydrogen atom ([H]), 472.9
C-F: O=C(N[CH]CO)c1ccccc1 + fluorine atom ([F]), 457.6
C-H: O=C(NC(F)CO)c1[c]cccc1 + hydrogen atom ([H]), 456.8
N-H: O=C([N]C(F)CO)c1ccccc1 + hydrogen atom ([H]), 452.4
O-H: [O]CC(F)NC(=O)c1ccccc1 + hydrogen atom ([H]), 442.6
C-C: O=[C]NC(F)CO + phenyl radical ([c]1ccccc1), 425.6
C-N: [NH]C(=O)c1ccccc1 + OC[CH]F, 418.0
C-H: O=C(N[C](F)CO)c1ccccc1 + hydrogen atom ([H]), 405.2
C-O: [CH2]C(F)NC(=O)c1ccccc1 + hydroxyl radical ([OH]), 400.3
C-N: O=[C]c1ccccc1 + [NH]C(F)CO, 397.4
C-H: O=C(NC(F)[CH]O)c1ccccc1 + hydrogen atom ([H]), 392.6
C-C: O=C(N[CH]F)c1ccccc1 + [CH2]O, 368.7

## O=C(NC(F)Cc1ccccc1)c1ccccc1

C-H: O=C(NC(F)Cc1cc[c]cc1)c1ccccc1 + hydrogen atom ([H]), 472.6
C-H: O=C(NC(F)Cc1ccccc1)c1c[c]ccc1 + hydrogen atom ([H]), 472.4
C-H: O=C(NC(F)Cc1ccccc1)c1cc[c]cc1 + hydrogen atom ([H]), 472.3
C-H: O=C(NC(F)Cc1c[c]ccc1)c1ccccc1 + hydrogen atom ([H]), 471.2
C-H: O=C(NC(F)Cc1[c]cccc1)c1ccccc1 + hydrogen atom ([H]), 470.8
C-F: O=C(N[CH]Cc1ccccc1)c1ccccc1 + fluorine atom ([F]), 465.1
C-H: O=C(NC(F)Cc1ccccc1)c1[c]cccc1 + hydrogen atom ([H]), 464.6
N-H: O=C([N]C(F)Cc1ccccc1)c1ccccc1 + hydrogen atom ([H]), 452.9
C-C: [CH2]C(F)NC(=O)c1ccccc1 + phenyl radical ([c]1ccccc1), 443.5
C-C: O=[C]NC(F)Cc1ccccc1 + phenyl radical ([c]1ccccc1), 427.9
C-N: [NH]C(=O)c1ccccc1 + F[CH]Cc1ccccc1, 424.0
C-H: O=C(N[C](F)Cc1ccccc1)c1ccccc1 + hydrogen atom ([H]), 412.9
C-N: O=[C]c1ccccc1 + [NH]C(F)Cc1ccccc1, 407.4
C-H: O=C(NC(F)[CH]c1ccccc1)c1ccccc1 + hydrogen atom ([H]), 385.2
C-C: O=C(N[CH]F)c1ccccc1 + benzyl radical ([CH2]c1ccccc1), 338.0

## O=C(NC(F)F)c1ccccc1

C-F: O=C(N[CH]F)c1ccccc1 + fluorine atom ([F]), 501.8
C-H: O=C(NC(F)F)c1c[c]ccc1 + hydrogen atom ([H]), 473.3
C-H: O=C(NC(F)F)c1cc[c]cc1 + hydrogen atom ([H]), 473.1
N-H: O=C([N]C(F)F)c1ccccc1 + hydrogen atom ([H]), 465.3
C-H: O=C(NC(F)F)c1[c]cccc1 + hydrogen atom ([H]), 463.9
C-H: O=C(N[C](F)F)c1ccccc1 + hydrogen atom ([H]), 437.6
C-N: [NH]C(=O)c1ccccc1 + F[CH]F, 429.1
C-C: O=[C]NC(F)F + phenyl radical ([c]1ccccc1), 427.6
C-N: O=[C]c1ccccc1 + [NH]C(F)F, 410.4

## O=C(NC(F)S)c1ccccc1

C-H: O=C(NC(F)S)c1c[c]ccc1 + hydrogen atom ([H]), 473.0
C-H: O=C(NC(F)S)c1cc[c]cc1 + hydrogen atom ([H]), 472.8
C-H: O=C(NC(F)S)c1[c]cccc1 + hydrogen atom ([H]), 464.1
C-F: O=C(N[CH]S)c1ccccc1 + fluorine atom ([F]), 442.7
N-H: O=C([N]C(F)S)c1ccccc1 + hydrogen atom ([H]), 441.8
C-C: O=[C]NC(F)S + phenyl radical ([c]1ccccc1), 428.8
C-H: O=C(N[C](F)S)c1ccccc1 + hydrogen atom ([H]), 400.1
C-N: [NH]C(=O)c1ccccc1 + F[CH]S, 394.6
C-N: O=[C]c1ccccc1 + [NH]C(F)S, 392.4
S-H: O=C(NC(F)[S])c1ccccc1 + hydrogen atom ([H]), 373.0
C-S: O=C(N[CH]F)c1ccccc1 + sulfanyl radical ([SH]), 304.1

## O=C(NC(F)[N+](=O)[O-])c1ccccc1

C-H: O=C(NC(F)[N+](=O)[O-])c1c[c]ccc1 + hydrogen atom ([H]), 473.8
C-H: O=C(NC(F)[N+](=O)[O-])c1cc[c]cc1 + hydrogen atom ([H]), 473.4
C-H: O=C(NC(F)[N+](=O)[O-])c1[c]cccc1 + hydrogen atom ([H]), 465.1
N-H: O=C([N]C(F)[N+](=O)[O-])c1ccccc1 + hydrogen atom ([H]), 460.1
C-C: O=[C]NC(F)[N+](=O)[O-] + phenyl radical ([c]1ccccc1), 435.9
C-H: O=C(N[C](F)[N+](=O)[O-])c1ccccc1 + hydrogen atom ([H]), 431.2
C-F: O=C(N[CH][N+](=O)[O-])c1ccccc1 + fluorine atom ([F]), 415.3
C-N: [NH]C(=O)c1ccccc1 + O=[N+]([O-])[CH]F, 407.4
C-N: O=[C]c1ccccc1 + [NH]C(F)[N+](=O)[O-], 405.8
C-N: O=C(N[CH]F)c1ccccc1 + O=[N+][O-], 237.9

## O=C(NC(F)c1ccccc1)c1ccccc1

C-H: O=C(NC(F)c1cc[c]cc1)c1ccccc1 + hydrogen atom ([H]), 472.8
C-H: O=C(NC(F)c1ccccc1)c1cc[c]cc1 + hydrogen atom ([H]), 472.5
C-H: O=C(NC(F)c1ccccc1)c1c[c]ccc1 + hydrogen atom ([H]), 472.5
C-H: O=C(NC(F)c1[c]cccc1)c1ccccc1 + hydrogen atom ([H]), 472.3
C-H: O=C(NC(F)c1c[c]ccc1)c1ccccc1 + hydrogen atom ([H]), 472.2
C-H: O=C(NC(F)c1ccccc1)c1[c]cccc1 + hydrogen atom ([H]), 463.7
N-H: O=C([N]C(F)c1ccccc1)c1ccccc1 + hydrogen atom ([H]), 448.6
C-C: O=C(N[CH]F)c1ccccc1 + phenyl radical ([c]1ccccc1), 430.3
C-C: O=[C]NC(F)c1ccccc1 + phenyl radical ([c]1ccccc1), 426.2
C-F: O=C(N[CH]c1ccccc1)c1ccccc1 + fluorine atom ([F]), 414.7
C-N: O=[C]c1ccccc1 + [NH]C(F)c1ccccc1, 404.4
C-H: O=C(N[C](F)c1ccccc1)c1ccccc1 + hydrogen atom ([H]), 382.0
C-N: [NH]C(=O)c1ccccc1 + F[CH]c1ccccc1, 366.1

## O=C(NC(O)C(=O)O)c1ccccc1

O-H: [O]C(=O)C(O)NC(=O)c1ccccc1 + hydrogen atom ([H]), 478.2
C-O: O=[C]C(O)NC(=O)c1ccccc1 + hydroxyl radical ([OH]), 477.6
C-H: O=C(NC(O)C(=O)O)c1c[c]ccc1 + hydrogen atom ([H]), 475.4
C-H: O=C(NC(O)C(=O)O)c1cc[c]cc1 + hydrogen atom ([H]), 474.7
O-H: [O]C(NC(=O)c1ccccc1)C(=O)O + hydrogen atom ([H]), 473.3
C-H: O=C(NC(O)C(=O)O)c1[c]cccc1 + hydrogen atom ([H]), 466.0
N-H: O=C([N]C(O)C(=O)O)c1ccccc1 + hydrogen atom ([H]), 458.2
C-C: O=[C]NC(O)C(=O)O + phenyl radical ([c]1ccccc1), 444.5
C-N: O=[C]c1ccccc1 + [NH]C(O)C(=O)O, 416.1
C-C: O=C(N[CH]O)c1ccccc1 + O=[C]O, 361.7
C-N: [NH]C(=O)c1ccccc1 + O=C(O)[CH]O, 356.0
C-O: O=C(O)[CH]NC(=O)c1ccccc1 + hydroxyl radical ([OH]), 351.7
C-H: O=C(O)[C](O)NC(=O)c1ccccc1 + hydrogen atom ([H]), 343.5